Conformers, computed (gas phase, atoms numbered as in the SMILES, hydrogens last, machine-learned potential, ±0.1 kcal/mol):

COc1cnc(O)nc1

conformer: shape | energy above the lowest (kcal/mol)
1: C1-O2-C3-C4 0°; N5-C6-O7-H14 0° | 0.00
2: C1-O2-C3-C4 0°; N5-C6-O7-H14 180° | 0.01

15
COc1cnc(O)nc1 conformer 1, 0.00 kcal/mol
C -1.70 1.08 -1.68
O -1.13 -0.20 -1.48
C -0.26 -0.31 -0.44
C 0.12 0.70 0.42
N 0.99 0.48 1.41
C 1.47 -0.75 1.52
O 2.34 -0.99 2.51
N 1.18 -1.80 0.75
C 0.31 -1.57 -0.22
H -2.28 1.39 -0.81
H -0.93 1.82 -1.89
H -2.36 0.98 -2.53
H -0.27 1.71 0.34
H 2.46 -0.16 2.98
H 0.05 -2.39 -0.87

15
COc1cnc(O)nc1 conformer 2, 0.01 kcal/mol
C 1.75 0.54 -1.92
O 0.44 0.92 -1.54
C -0.05 0.33 -0.41
C 0.61 -0.60 0.38
N 0.05 -1.13 1.47
C -1.17 -0.71 1.75
O -1.74 -1.25 2.84
N -1.90 0.18 1.07
C -1.33 0.70 -0.01
H 2.47 0.80 -1.15
H 1.80 -0.53 -2.13
H 1.97 1.10 -2.82
H 1.61 -0.94 0.15
H -2.61 -0.85 2.91
H -1.89 1.42 -0.58

COc1cnc(OC(C)=O)nc1

1: C1-O2-C3-C4 2°; N5-C6-O7-C8 -89°; C6-O7-C8-C9 180° | 0.00
2: C1-O2-C3-C4 -179°; N5-C6-O7-C8 -51°; C6-O7-C8-C9 -21° | 3.85
3: C1-O2-C3-C4 -179°; N5-C6-O7-C8 -134°; C6-O7-C8-C9 24° | 3.88